## Effects of one substituent, calculated (gas phase, 298.15 K, ±1.8 kJ/mol)

### Addition of water to the C≡N bond with O

substituent: molecule; product; reaction enthalpy (kJ/mol)
- cyano: CC(C#N)C#N; CC(C#N)C(N)=O; -100.8
- propargyl: C#CCC(C)C#N; C#CCC(C)C(N)=O; -74.7
- methoxymethyl: COCC(C)C#N; COCC(C)C(N)=O; -78.3
- isopropyl: CC(C)C(C)C#N; CC(C)C(C)C(N)=O; -67.3
- 4-fluorophenyl: CC(C#N)c1ccc(F)cc1; CC(C(N)=O)c1ccc(F)cc1; -76.4
- dimethylphosphino: CC(C#N)P(C)C; CC(C(N)=O)P(C)C; -66.1
- 2-hydroxyethyl: CC(C#N)CCO; CC(CCO)C(N)=O; -73.9
- amino: CC(N)C#N; CC(N)C(N)=O; -84.5

### Bond dissociation enthalpy

substituent: molecule; product; bond dissociation enthalpy (kJ/mol)
- H: COC(CCC#N)OC; C[O] + CO[CH]CCC#N; 369.3
- methylsulfinyl: COC(CCC#N)(OC)S(C)=O; C[O] + CO[C](CCC#N)S(C)=O; 364.4
- cyclopropyl: COC(CCC#N)(OC)C1CC1; C[O] + CO[C](CCC#N)C1CC1; 368.2
- ethynyl: C#CC(CCC#N)(OC)OC; C#C[C](CCC#N)OC + C[O]; 314.3
- chloro: COC(Cl)(CCC#N)OC; C[O] + CO[C](Cl)CCC#N; 375.1
- trifluoromethoxy: COC(CCC#N)(OC)OC(F)(F)F; C[O] + CO[C](CCC#N)OC(F)(F)F; 379.6
- 4-methylphenyl: COC(CCC#N)(OC)c1ccc(C)cc1; C[O] + CO[C](CCC#N)c1ccc(C)cc1; 341.1
- dihydroxyboryl: COC(CCC#N)(OC)B(O)O; C[O] + CO[C](CCC#N)B(O)O; 330.2

### Proton affinity

substituent: molecule; product; proton affinity (kJ/mol)
- fluoro: O=C(Br)CF; [OH+]=C(Br)CF; 721.5
- 4-methoxyphenyl: COc1ccc(CC(=O)Br)cc1; COc1ccc(CC(=[OH+])Br)cc1; 792.0
- phenoxy: O=C(Br)COc1ccccc1; [OH+]=C(Br)COc1ccccc1; 765.6
- chloromethyl: O=C(Br)CCCl; [OH+]=C(Br)CCCl; 753.8
- hydroxymethyl: O=C(Br)CCO; OCCC(=[OH+])Br; 794.3
- 2-thienyl: O=C(Br)Cc1cccs1; [OH+]=C(Br)Cc1cccs1; 776.6
- formyl: O=CCC(=O)Br; O=CCC(=[OH+])Br; 779.3
- nitro: O=C(Br)C[N+](=O)[O-]; O=[N+]([O-])CC(=[OH+])Br; 690.8